## Bond strengths (calculated, isolated molecules, 298.15 K, ±2 kJ/mol)

### C=CCC1=CC(=O)C=CC1=O

| bond | radicals formed | bond dissociation enthalpy (kJ/mol) |
| --- | --- | --- |
| C-H | C=CCC1=[C]C(=O)C=CC1=O + [H] | 474 |
| C-H | C=CCC1=CC(=O)[C]=CC1=O + [H] | 473 |
| C-H | C=CCC1=CC(=O)C=[C]C1=O + [H] | 472 |
| C-H | [CH]=CCC1=CC(=O)C=CC1=O + [H] | 467 |
| C-H | C=[C]CC1=CC(=O)C=CC1=O + [H] | 454 |
| C-C | [CH2]C=C + O=C1[C]=CC(=O)C=C1 | 379 |
| C-C | [CH]=C + [CH2]C1=CC(=O)C=CC1=O | 357 |
| C-H | C=C[CH]C1=CC(=O)C=CC1=O + [H] | 319 |

### CC#CC1=CC(=O)C=CC1=O

| bond | radicals formed | bond dissociation enthalpy (kJ/mol) |
| --- | --- | --- |
| C-C | [C]#CC + O=C1[C]=CC(=O)C=C1 | 583 |
| C-C | [CH3] + [C]#CC1=CC(=O)C=CC1=O | 535 |
| C-H | CC#CC1=[C]C(=O)C=CC1=O + [H] | 478 |
| C-H | CC#CC1=CC(=O)[C]=CC1=O + [H] | 473 |
| C-H | CC#CC1=CC(=O)C=[C]C1=O + [H] | 473 |
| C-H | [CH2]C#CC1=CC(=O)C=CC1=O + [H] | 367 |